Calculated enthalpies of isomers (gas phase, 298.15 K):

C11H16O (±0.9 kJ/mol):

isomer	enthalpy above the lowest of these (kJ/mol)
CC(C)/C=C/C=C\C=C\[C@H]1CO1	0.9
CC(C)/C=C/C=C/C=C\[C@H]1CO1	6.5
CC(C)\C=C/C=C/C=C/[C@H]1CO1	0.0
CC(C)/C=C/C=C\C=C/[C@H]1CO1	9.2

C7H14OS (±0.8 kJ/mol):

isomer	enthalpy above the lowest of these (kJ/mol)
OC[C@H]1CCC[C@@H](S)C1	0.0
OC[C@H]1CCC[C@H](S)C1	4.9

C6H9F3N2O2 (±1 kJ/mol):

isomer	enthalpy above the lowest of these (kJ/mol)
CC(=O)[C@H]1CN[C@@H](OC(F)(F)F)N1	0.0
CC(=O)[C@H]1CN[C@H](OC(F)(F)F)N1	2.6

C7H14N2O (±0.8 kJ/mol):

isomer	enthalpy above the lowest of these (kJ/mol)
CC(=O)C[C@H]1CC[C@H]1NN	0.0
CC(=O)C[C@H]1CC[C@@H]1NN	0.9

C8H12F3NO2 (±3 kJ/mol):

isomer	enthalpy above the lowest of these (kJ/mol)
CC(=O)NC1(OC(F)(F)F)CCCC1	0.0
COC(=O)[C@H]1CCC[C@H](C(F)(F)F)N1	29.6

C9H17F2N (±0.9 kJ/mol):

isomer	enthalpy above the lowest of these (kJ/mol)
CC(C)[C@H]1NCCC[C@@H]1C(F)F	0.0
CC(C)[C@H]1NCCC[C@H]1C(F)F	11.0

C9H16N2O (±0.9 kJ/mol):

isomer	enthalpy above the lowest of these (kJ/mol)
CC(=O)NC1[C@H]2CCNCC[C@H]12	50.1
CC(=O)N[C@H]1[C@H]2CCNCC[C@H]21	3.2
CC(=O)N[C@@H]1[C@H]2CCNCC[C@H]21	0.0

C12H14O3 (±3 kJ/mol):

isomer	enthalpy above the lowest of these (kJ/mol)
C=CCCC(=O)OCOc1ccccc1	0.0
C=C(C)COC(=O)COc1ccccc1	8.9
C=CCOC(=O)Cc1ccc(OC)cc1	18.2
O=C(C[C@H]1CO1)OCCc1ccccc1	26.8